**Pair of linked rings of single atoms of Be and O, Be9O15, computed**

Start (Å):
O (2.93, -0.06, 0.13); Be (2.38, 1.45, 0.02); O (1.35, 2.37, 0.04); Be (0.10, 2.78, -0.03); Be (-1.55, 2.60, 0.07); O (-2.35, 1.41, 0.01); Be (-2.72, -0.05, 0.03); O (-2.47, -1.42, 0.02); O (-1.45, -2.42, 0.02); Be (-0.01, -2.69, 0.05); Be (1.35, -2.41, 0.09); O (2.41, -1.44, -0.05); Be (5.75, -0.04, 0.02); O (5.36, -0.06, 1.32); O (4.31, 0.00, 2.47); O (2.98, -0.04, 2.82); O (1.50, -0.05, 2.48); O (0.47, -0.09, 1.39); Be (0.13, -0.10, -0.01); O (0.48, 0.16, -1.28); O (1.45, -0.02, -2.48); Be (2.95, -0.02, -2.71); O (4.28, -0.03, -2.47); O (5.23, -0.08, -1.38)

Relaxed: Be9O15
Energy released: 28.0 eV, ±2%

Relaxed positions (Å):
O 3.29 0.68 0.17
Be 2.26 1.84 -0.16
O 1.91 3.07 0.54
Be 0.53 3.37 0.55
Be -1.14 2.35 -0.06
O -1.45 0.98 -0.50
Be -2.00 -0.24 0.18
O -1.97 -1.18 1.42
O -1.82 -1.75 -0.04
Be -0.47 -1.66 0.89
Be 1.80 -1.16 0.94
O 2.75 -0.66 -0.30
Be 4.39 -0.56 -0.21
O 4.83 -1.24 1.18
O 4.11 -1.00 2.31
O 2.78 -1.06 2.27
O 0.87 -2.47 0.85
O 0.44 -0.38 0.59
Be 0.12 0.42 -0.70
O 1.17 1.49 -1.29
O 1.06 0.17 -2.05
Be 2.56 -0.32 -1.88
O 3.87 -0.28 -2.54
O 4.96 -0.66 -1.59

Heated to 2200 K, 1.5 ps at each temperature: Be9O13 and O2 (oxygen)

**Pair of linked rings of single atoms of Ca and F, Ca12F12**

Start (Å):
F 4.45 -0.04 -0.10
Ca 3.71 2.06 0.01
F 2.16 3.72 0.02
Ca 0.13 4.27 0.04
F -2.17 3.87 -0.06
Ca -3.62 2.18 0.11
F -4.13 -0.08 -0.02
Ca -3.69 -2.10 -0.01
F -2.22 -3.90 0.03
Ca 0.06 -4.39 0.02
F 2.12 -3.60 0.00
Ca 3.67 -2.18 0.05
F 8.95 -0.04 -0.03
Ca 8.19 0.02 2.18
F 6.61 -0.03 3.54
Ca 4.50 0.08 4.33
F 2.16 0.01 3.80
Ca 0.63 0.05 2.07
F 0.20 -0.02 0.06
Ca 0.84 -0.02 -2.20
F 2.25 0.10 -4.01
Ca 4.50 -0.01 -4.22
F 6.66 0.02 -3.70
Ca 8.20 0.06 -2.15

Relaxed: Ca12F12
Energy released: 192 kcal/mol, ±2%

Relaxed positions (Å):
F 5.97 -1.55 0.16
Ca 3.90 2.18 -0.01
F 2.65 3.90 0.33
Ca 0.60 3.43 -0.06
F -1.51 3.85 0.02
Ca -2.58 2.14 0.73
F -3.59 0.36 0.07
Ca -2.27 -1.29 -0.34
F -1.76 -3.36 -0.73
Ca 0.36 -3.11 -0.38
F 2.46 -3.45 -0.15
Ca 3.74 -1.70 -0.16
F 8.21 0.03 0.10
Ca 6.75 -0.07 1.70
F 5.70 -0.54 3.52
Ca 3.69 0.21 3.29
F 1.60 0.11 3.66
Ca 0.47 0.04 1.81
F -0.61 -1.79 1.16
Ca 0.84 0.30 -2.28
F 2.13 0.29 -4.01
Ca 4.20 0.37 -3.53
F 6.33 -0.01 -3.61
Ca 6.87 -0.33 -1.55

**Spring of single atoms of C and H, C11H14**

Start (Å):
C (1.55, 0.03, 0.02); H (1.23, 0.92, 0.26); H (0.51, 1.37, 0.35); C (-0.58, 1.33, 0.69); H (-1.33, 0.80, 0.75); H (-1.46, -0.16, 1.01); H (-1.08, -1.10, 1.06); C (-0.37, -1.40, 1.44); H (0.69, -1.32, 1.41); C (1.30, -0.77, 1.83); C (1.34, 0.19, 2.05); C (0.96, 1.10, 2.19); C (0.18, 1.44, 2.35); H (-0.66, 1.33, 2.51); C (-1.60, 0.53, 2.87); H (-1.35, -0.38, 2.97); H (-0.85, -1.20, 3.24); C (-0.07, -1.62, 3.48); H (0.81, -1.19, 3.62); H (1.42, -0.48, 3.84); H (1.38, 0.52, 3.99); C (0.78, 1.23, 4.22); H (-0.06, 1.55, 4.37); C (-1.08, 1.13, 4.63); H (-1.56, 0.41, 4.78)

Relaxed: C7H4, 2 C2H4 and H2
Energy released: 83.7 eV, ±2%

Relaxed positions (Å):
C (3.70, -0.11, 0.99); H (4.51, 0.27, 0.39); H (-0.52, 1.93, -0.01); C (-0.80, 1.81, 1.03); H (-1.39, 2.66, 1.36); H (-1.39, 0.91, 1.13); H (-1.19, -2.19, 0.37); C (-0.31, -2.15, 1.00); H (0.63, -2.45, 0.56); C (3.07, -1.18, 1.62); C (2.57, 0.17, 1.64); C (1.58, 1.07, 2.06); C (0.40, 1.67, 1.88); H (-3.42, 1.89, 3.39); C (-3.11, 1.00, 3.92); H (-3.79, 0.17, 3.92); H (-1.32, -1.47, 2.73); C (-0.38, -1.76, 2.27); H (0.51, -1.74, 2.89); H (2.35, -0.84, 4.71); H (2.10, -0.16, 4.85); C (1.10, 1.99, 3.04); H (-1.24, 1.77, 4.55); C (-1.94, 0.94, 4.55); H (-1.63, 0.05, 5.08)

**Wheel of single atoms of N, N26**

Start (Å):
N 3.50 1.32 0.03
N 2.94 2.43 0.06
N 2.07 3.20 -0.00
N 0.57 3.75 -0.01
N -0.66 3.75 -0.02
N -1.73 3.36 -0.07
N -2.82 2.51 -0.05
N -3.52 1.39 -0.09
N -3.87 0.04 0.08
N -3.46 -1.42 -0.10
N -2.93 -2.43 0.09
N -1.94 -3.37 0.04
N -0.61 -3.70 -0.03
N 0.59 -3.82 -0.09
N 1.90 -3.34 -0.07
N 2.85 -2.34 0.02
N 3.54 -1.36 -0.02
N -2.66 -0.06 -0.14
N -1.32 -0.04 -0.15
N -0.07 0.00 0.02
N 1.14 -0.04 0.04
N 2.48 -0.01 -0.02
N 0.07 -2.58 -0.07
N 0.09 -1.35 0.05
N 0.03 1.26 0.06
N -0.04 2.61 -0.13

Relaxed: N9, N3 and 7 N2 (nitrogen)
Energy released: 82.8 eV, ±2%

Relaxed positions (Å):
N 3.31 4.38 -0.03
N 2.19 4.44 0.07
N 0.98 4.88 0.16
N -0.01 4.07 0.60
N -3.30 4.84 1.29
N -2.97 5.69 1.91
N -3.31 2.78 -1.68
N -3.49 3.79 -2.07
N -2.60 0.66 0.77
N -4.25 -3.03 -0.14
N -3.39 -2.37 -0.28
N -2.35 -5.98 -0.09
N -1.98 -6.91 0.35
N 1.46 -6.41 -0.12
N 2.48 -6.15 0.19
N 3.93 -2.99 0.08
N 4.96 -3.21 -0.22
N -1.94 0.46 -0.18
N -1.28 0.25 -1.13
N 1.19 0.94 0.27
N 2.02 0.40 -0.52
N 2.71 -0.24 -1.13
N -0.01 -3.26 0.35
N 0.56 -2.33 0.28
N 1.12 2.29 -0.01
N 0.13 2.77 0.66

Heated to 2200 K, 1.5 ps at each temperature: 2 N3 and 10 N2 (nitrogen)